# Bond dissociation enthalpies (calculated, isolated molecules, 298.15 K, ±3 kJ/mol)

## N#CCC(CC=O)Cc1ccc([N+](=O)[O-])cc1

bond: radicals formed, bond dissociation enthalpy (kJ/mol)
- C-C: [C]#N + [CH2]C(CC=O)Cc1ccc([N+](=O)[O-])cc1, 513
- C-H: N#CCC(CC=O)Cc1c[c]c([N+](=O)[O-])cc1 + hydrogen atom ([H]), 484
- C-H: N#CCC(CC=O)Cc1[c]cc([N+](=O)[O-])cc1 + hydrogen atom ([H]), 476
- C-C: [CH2]C(CC#N)CC=O + O=[N+]([O-])c1cc[c]cc1, 440
- C-H: N#CC[C](CC=O)Cc1ccc([N+](=O)[O-])cc1 + hydrogen atom ([H]), 413
- C-H: N#C[CH]C(CC=O)Cc1ccc([N+](=O)[O-])cc1 + hydrogen atom ([H]), 395
- C-H: N#CCC([CH]C=O)Cc1ccc([N+](=O)[O-])cc1 + hydrogen atom ([H]), 387
- C-H: N#CCC(C[C]=O)Cc1ccc([N+](=O)[O-])cc1 + hydrogen atom ([H]), 377
- C-H: N#CCC([CH]c1ccc([N+](=O)[O-])cc1)CC=O + hydrogen atom ([H]), 376
- C-C: [CH2]C(CC#N)Cc1ccc([N+](=O)[O-])cc1 + formyl radical ([CH]=O), 355
- C-C: N#CC[CH]Cc1ccc([N+](=O)[O-])cc1 + [CH2]C=O, 352
- C-C: [CH2]C#N + O=CC[CH]Cc1ccc([N+](=O)[O-])cc1, 348
- C-C: N#CC[CH]CC=O + [CH2]c1ccc([N+](=O)[O-])cc1, 327
- C-N: N#CCC(CC=O)Cc1cc[c]cc1 + O=[N+][O-], 308

## CCOC1CCC(OCc2ccccc2)CC1

- C-H: CCOC1CCC(OCc2cc[c]cc2)CC1 + hydrogen atom ([H]), 472
- C-H: CCOC1CCC(OCc2[c]cccc2)CC1 + hydrogen atom ([H]), 471
- C-H: CCOC1CCC(OCc2c[c]ccc2)CC1 + hydrogen atom ([H]), 471
- C-H: [CH2]COC1CCC(OCc2ccccc2)CC1 + hydrogen atom ([H]), 429
- C-H: CCOC1C[CH]C(OCc2ccccc2)CC1 + hydrogen atom ([H]), 416
- C-H: CCOC1[CH]CC(OCc2ccccc2)CC1 + hydrogen atom ([H]), 415
- C-C: [CH2]OC1CCC(OCC)CC1 + phenyl radical ([c]1ccccc1), 412
- C-H: CCO[C]1CCC(OCc2ccccc2)CC1 + hydrogen atom ([H]), 402
- C-H: CCOC1CC[C](OCc2ccccc2)CC1 + hydrogen atom ([H]), 401
- C-H: C[CH]OC1CCC(OCc2ccccc2)CC1 + hydrogen atom ([H]), 393
- C-O: CCOC1CC[CH]CC1 + [O]Cc1ccccc1, 365
- C-C: methyl radical ([CH3]) + [CH2]OC1CCC(OCc2ccccc2)CC1, 364
- C-O: CC[O] + [CH]1CCC(OCc2ccccc2)CC1, 363
- C-O: ethyl radical ([CH2]C) + [O]C1CCC(OCc2ccccc2)CC1, 359
- C-H: CCOC1CCC(O[CH]c2ccccc2)CC1 + hydrogen atom ([H]), 342
- C-O: CCOC1CCC([O])CC1 + benzyl radical ([CH2]c1ccccc1), 305